# Geometry (calculated, gas phase, Å, at the energy minimum)

24
C6H12O5S
H 0.118 0.088 -1.043
O 2.206 0.435 0.897
C 0.004 0.561 -0.060
H 1.336 -1.371 0.948
C -1.838 -0.966 0.848
H 2.905 3.849 -0.240
C -0.382 -0.536 0.947
C 2.894 2.849 0.177
O 1.592 2.328 -0.124
H -1.610 1.290 -0.729
O -2.384 -0.122 -1.629
C 1.378 1.096 0.304
H -0.257 -0.123 1.955
O 0.435 -1.680 0.789
H -1.831 -2.891 -2.331
S -2.572 -1.329 -0.764
C -1.437 -2.575 -1.369
H 3.662 2.230 -0.279
H -0.440 -2.160 -1.466
H -2.480 -0.177 1.237
O -0.931 1.598 -0.105
H -1.427 -3.409 -0.669
H -1.988 -1.861 1.454
H 3.046 2.876 1.252
SMILES: COC(=O)[C@H](O)[C@H](O)C[S@](C)=O

24
C6H12O5S
H 1.323 2.003 2.235
O -0.228 1.202 -1.853
S -1.940 -0.681 0.010
C 0.437 -1.096 -1.392
H -0.802 1.362 -1.083
H 1.539 3.608 1.482
H -0.655 -2.617 -0.364
C 1.784 2.555 1.420
C -2.465 -1.543 1.488
C 0.831 0.393 -1.409
H 1.618 0.488 -2.161
H 2.860 2.403 1.444
H -2.642 -2.590 1.248
O 2.079 0.075 0.615
O 1.247 2.112 0.168
H -1.694 -1.435 2.248
O -0.224 -1.388 -2.603
O -1.565 0.700 0.463
H -3.388 -1.073 1.815
H -0.697 -0.582 -2.849
H 0.169 -1.468 0.733
H 1.357 -1.680 -1.369
C -0.390 -1.572 -0.197
C 1.447 0.825 -0.090
SMILES: COC(=O)[C@H](O)[C@H](O)C[S@@](C)=O

24
C6H12O5S
H -1.205 0.670 -1.834
O -0.869 -0.876 2.961
C -1.137 0.134 0.808
C 0.641 1.072 3.895
C 0.067 0.184 -0.132
C -0.640 0.060 2.239
H 1.273 0.193 3.981
H -1.710 1.057 0.685
O 0.948 -0.839 0.264
C 0.349 -0.480 -4.117
O -1.968 -0.962 0.546
O 0.069 1.133 2.580
H -0.704 -1.042 -1.717
H 1.081 -0.362 -4.912
S 0.987 0.371 -2.677
O 2.148 -0.430 -2.187
H -0.146 1.027 4.643
C -0.390 -0.009 -1.574
H 0.536 1.170 -0.017
H 1.634 -0.901 -0.419
H -1.816 -1.590 1.263
H 1.222 1.979 4.000
H -0.597 -0.028 -4.409
H 0.224 -1.532 -3.869
SMILES: COC(=O)[C@H](O)[C@@H](O)C[S@](C)=O

42
C12H22ClN3O3S
C -1.021 -1.169 1.090
O -0.591 3.016 1.619
H 2.058 -0.964 -2.716
H -3.179 0.623 2.392
C 1.283 -0.422 -2.168
C 1.955 -1.812 -0.183
H 0.364 -1.007 -2.266
C -2.297 -1.842 0.584
C -0.234 1.619 -2.403
N -0.599 -0.147 0.180
H -1.005 0.852 -2.307
H 1.011 0.762 -3.917
H 2.672 0.131 -0.650
H -1.787 1.621 2.387
C 0.476 2.527 1.321
H 1.281 2.463 2.072
N -2.241 0.783 2.726
O -0.036 -0.109 3.282
Cl -3.579 -0.691 0.091
H 1.167 0.221 1.251
S -1.323 -0.542 2.818
O -2.076 -1.531 3.518
C 0.766 0.369 0.241
H -1.146 2.567 -0.694
C -0.145 2.431 -1.108
C 0.778 1.893 -0.015
H -0.573 2.294 -3.189
C 1.711 -0.393 -0.704
H 1.918 1.588 -2.675
H -2.706 -2.479 1.359
H 0.572 -1.994 2.044
H -2.055 -2.419 -0.302
H 2.571 -2.350 -0.907
H 0.204 3.440 -1.340
H 2.537 -1.761 0.742
H 1.817 2.144 -0.246
N -0.053 -2.220 1.280
H 1.009 -3.678 0.272
C 0.706 -2.645 0.102
H 0.040 -2.651 -0.760
H -1.310 0.551 0.019
C 1.058 0.931 -2.840
SMILES: NS(=O)(=O)[C@]1(CCl)NCC[C@H]2CCCC[C@@H](C=O)[C@H]2N1

42
C12H22ClN3O3S
O 0.525 0.626 -3.028
H 1.699 -2.723 -3.116
H 1.109 1.545 1.425
S 0.233 -2.578 -1.448
H -0.754 -0.568 2.569
C 1.223 -1.237 2.166
O 0.459 -3.959 -1.133
N 0.809 -2.033 1.013
H -2.305 0.573 -1.325
C -0.017 0.454 -0.005
H -0.909 2.063 2.944
H -3.808 2.033 -0.122
O -1.077 -2.010 -1.405
C 2.772 -2.088 -0.431
H -0.810 -0.292 0.003
H 1.247 -1.908 3.024
H 2.809 -3.169 -0.533
C 0.236 -0.116 2.456
C -0.445 1.567 -0.983
H 0.923 -3.028 1.142
C 1.318 -1.622 -0.269
C -2.372 1.610 1.425
H 3.317 -1.774 0.453
H -0.117 2.544 -0.605
H -0.132 2.508 -2.926
N 1.245 -0.204 -0.387
C -2.742 2.181 0.059
N 0.780 -2.337 -2.958
H -2.256 2.184 -2.015
H 2.231 -0.825 2.046
H 0.498 0.329 3.419
C 0.154 1.010 1.423
H -2.579 3.262 0.088
H 1.587 0.082 -1.291
H 0.702 -1.365 -3.237
C -1.987 1.599 -1.131
C -0.950 1.987 1.855
Cl 3.656 -1.388 -1.823
H -0.735 2.992 1.483
H -3.080 2.006 2.154
H -2.502 0.525 1.430
C 0.042 1.546 -2.408
SMILES: NS(=O)(=O)[C@]1(CCl)NCC[C@@H]2CCCC[C@H](C=O)[C@H]2N1

42
C12H22ClN3O3S
H 1.703 -2.398 1.126
H 2.985 2.377 3.017
H 1.864 -0.180 -2.382
H -2.604 -0.041 0.511
H -0.912 1.594 -0.168
C -0.954 1.500 -1.253
H 3.288 0.045 0.568
N 2.877 1.381 2.886
Cl 3.480 -1.702 2.493
C -0.121 0.278 -1.664
O 0.647 0.430 3.652
H 3.072 1.511 -1.042
H -4.236 0.406 -1.523
C -0.186 -0.858 -0.616
H 0.562 -1.611 -0.886
O -0.661 -3.257 0.840
C -1.547 -1.553 -0.637
C 1.433 -0.289 1.211
H 1.146 -1.817 2.714
H -2.584 -3.280 0.270
N 0.073 -0.343 0.733
C 1.803 -1.619 1.873
H 1.327 1.471 -2.696
H -3.611 -1.328 -0.120
H -3.036 -0.427 -2.472
C -2.408 1.505 -1.727
N 2.357 0.016 0.181
H -0.495 -0.808 1.428
H -2.451 1.802 -2.777
C 2.098 1.139 -0.727
C -3.169 0.183 -1.575
O 0.791 2.242 1.953
C -1.593 -2.787 0.233
C 1.328 0.670 -1.952
H -1.680 -1.958 -1.650
S 1.306 1.037 2.530
H 1.580 1.960 -0.229
H -0.475 2.400 -1.646
H -0.523 -0.135 -2.597
H -2.934 2.283 -1.171
C -2.775 -0.668 -0.367
H 3.234 0.831 3.655
SMILES: NS(=O)(=O)[C@]1(CCl)NCC[C@@H]2CCCC[C@H](C=O)[C@@H]2N1